Reaction thermochemistry, calculated (isolated molecules, 298.15 K, ±0.03 eV)

reaction	type	ΔH (eV)	Gibbs energy of reaction (eV)
CCCCP(C)(C)=O + C = CCCC + CP(C)(C)=O	exchange of groups with methane	0.072	0.039
CCCCP(C)(C)=O + ClCl = CCCCP(C)(=O)CCl + Cl	chlorination of a saturated carbon	-1.061	-1.009
CS(=O)(=O)CS(=O)(=O)NCC#N + ClCl = N#CCNS(=O)(=O)CS(=O)(=O)CCl + Cl	chlorination of a saturated carbon	-0.838	-0.827
CS(=O)(=O)CS(=O)(=O)NCC#N + C = C#N + CCNS(=O)(=O)CS(C)(=O)=O	exchange of groups with methane	0.165	0.120
O=[N+]([O-])C=CF + Cl = O=[N+]([O-])C(Cl)CF	addition of hydrogen chloride to the C=C bond	-0.520	-0.066
O=[N+]([O-])C=CF + [H][H] = O=[N+]([O-])CCF	hydrogenation of the C=C bond	-1.408	-1.044
N#Cc1ccc(C[SiH3])cc1 + ClCl = N#Cc1ccc(C[SiH3])cc1Cl + Cl	chlorination of the aromatic ring	-1.188	-1.162
N#Cc1ccc(C[SiH3])cc1 + ClCl = N#Cc1ccc(C([SiH3])Cl)cc1 + Cl	chlorination of a saturated carbon	-1.104	-1.073
CC(=O)Oc1cc(S)no1 + C = CC + O=COc1cc(S)no1	exchange of groups with methane	0.480	0.466
CC(=O)Oc1cc(S)no1 + O = CC(=O)O + Oc1cc(S)no1	hydrolysis of the C(=O)-O bond	-0.179	-0.236
CC(=O)Oc1cnc(C(N)=O)nc1 + O = CC(=O)Oc1cnc(C(=O)O)nc1 + N	hydrolysis of the C(=O)-N bond	0.166	0.187
CC(=O)Oc1cnc(C(N)=O)nc1 + C = CC(=O)Oc1cnc(C)nc1 + NC=O	exchange of groups with methane	0.197	0.062
O=C(O)CC(=O)c1cccc(CO)c1 + CN = CN=C(CC(=O)O)c1cccc(CO)c1 + O	imine formation with methylamine	-0.079	-0.016
O=C(O)CC(=O)c1cccc(CO)c1 + CN = CNC(=O)CC(=O)c1cccc(CO)c1 + O	condensation of the acid with methylamine	-0.392	-0.362
C=CC(C)OC(=O)CCOC + ClCl = C=CC(CCl)OC(=O)CCOC + Cl	chlorination of a saturated carbon	-1.168	-1.132
C=CC(C)OC(=O)CCOC + C = C=CC(C)OC(C)=O + CCOC	exchange of groups with methane	0.096	-0.036